## Calculated conformers (isolated molecules, atoms numbered as in the SMILES, hydrogens last, ±0.4 kJ/mol)

### CC(=O)CSCCc1ccccc1

| conformer | shape | ΔE (kJ/mol) |
| --- | --- | --- |
| 1 | C1-C2-C4-S5 -80°; C2-C4-S5-C6 -58°; C4-S5-C6-C7 -64°; S5-C6-C7-C8 176°; C6-C7-C8-C9 99° | 0.0 |
| 2 | C1-C2-C4-S5 84°; C2-C4-S5-C6 67°; C4-S5-C6-C7 90°; S5-C6-C7-C8 -63°; C6-C7-C8-C9 104° | 0.5 |
| 3 | C1-C2-C4-S5 79°; C2-C4-S5-C6 60°; C4-S5-C6-C7 -98°; S5-C6-C7-C8 176°; C6-C7-C8-C9 96° | 3.2 |
| 4 | C1-C2-C4-S5 81°; C2-C4-S5-C6 60°; C4-S5-C6-C7 60°; S5-C6-C7-C8 56°; C6-C7-C8-C9 66° | 4.6 |

### COC(=O)/C=N/C(=O)CC(C)(C)C

| conformer | shape | ΔE (kJ/mol) |
| --- | --- | --- |
| 1 | C1-O2-C3-O4 0°; O2-C3-C5-N6 -1°; C5-N6-C7-O8 -60°; N6-C7-C9-C10 99°; C7-C9-C10-C11 67° | 0.0 |
| 2 | C1-O2-C3-O4 0°; O2-C3-C5-N6 -3°; C5-N6-C7-O8 -64°; N6-C7-C9-C10 94°; C7-C9-C10-C11 63° | 0.1 |
| 3 | C1-O2-C3-O4 0°; O2-C3-C5-N6 0°; C5-N6-C7-O8 58°; N6-C7-C9-C10 172°; C7-C9-C10-C11 -58° | 0.3 |
| 4 | C1-O2-C3-O4 -1°; O2-C3-C5-N6 -2°; C5-N6-C7-O8 61°; N6-C7-C9-C10 111°; C7-C9-C10-C11 -54° | 1.3 |
| 5 | C1-O2-C3-O4 -1°; O2-C3-C5-N6 -175°; C5-N6-C7-O8 -58°; N6-C7-C9-C10 -179°; C7-C9-C10-C11 179° | 2.6 |